Conformers, computed (isolated molecules, atoms numbered as in the SMILES, hydrogens last, ±0.1 kcal/mol)

**CC(=O)NCNC(=O)[C@@H](CS(C)(=O)=O)C(C)(C)C**

conformer: shape | energy above the lowest (kcal/mol)
1: C1-C2-N4-C5 -170°; C2-N4-C5-N6 66°; N4-C5-N6-C7 74°; C5-N6-C7-O8 13°; N6-C7-C9-C10 134° | 0.00
2: C1-C2-N4-C5 -171°; C2-N4-C5-N6 65°; N4-C5-N6-C7 75°; C5-N6-C7-O8 14°; N6-C7-C9-C10 134° | 0.01
3: C1-C2-N4-C5 -167°; C2-N4-C5-N6 61°; N4-C5-N6-C7 81°; C5-N6-C7-O8 15°; N6-C7-C9-C10 143° | 0.28
4: C1-C2-N4-C5 -167°; C2-N4-C5-N6 62°; N4-C5-N6-C7 78°; C5-N6-C7-O8 14°; N6-C7-C9-C10 143° | 0.29
5: C1-C2-N4-C5 -174°; C2-N4-C5-N6 73°; N4-C5-N6-C7 68°; C5-N6-C7-O8 0°; N6-C7-C9-C10 132° | 1.61

**CC(=O)O[C@@H](CC1CC1)C(=O)NC[N+](=O)[O-]**

1: C1-C2-O4-C5 177°; C2-O4-C5-C6 154°; O4-C5-C6-C7 -165°; C5-C6-C7-C8 -85°; O4-C5-C10-O11 -93°; hydrogen bond N12-H···O3 2.02 Å | 0.00
2: C1-C2-O4-C5 176°; C2-O4-C5-C6 176°; O4-C5-C6-C7 -66°; C5-C6-C7-C8 -152°; O4-C5-C10-O11 -32° | 2.49
3: C1-C2-O4-C5 177°; C2-O4-C5-C6 167°; O4-C5-C6-C7 -176°; C5-C6-C7-C8 152°; O4-C5-C10-O11 149° | 2.98
4: C1-C2-O4-C5 179°; C2-O4-C5-C6 87°; O4-C5-C6-C7 176°; C5-C6-C7-C8 -160°; O4-C5-C10-O11 151° | 3.05
5: C1-C2-O4-C5 176°; C2-O4-C5-C6 176°; O4-C5-C6-C7 -64°; C5-C6-C7-C8 -151°; O4-C5-C10-O11 -33° | 3.95

**CC(=O)O[C@@H](CC=O)C(=O)NCF**

1: C1-C2-O4-C5 174°; C2-O4-C5-C6 173°; O4-C5-C6-C7 -160°; C5-C6-C7-O8 0°; O4-C5-C9-O10 -20°; hydrogen bond N11-H···O8 2.10 Å | 0.00
2: C1-C2-O4-C5 178°; C2-O4-C5-C6 81°; O4-C5-C6-C7 64°; C5-C6-C7-O8 4°; O4-C5-C9-O10 -172° | 0.23
3: C1-C2-O4-C5 178°; C2-O4-C5-C6 81°; O4-C5-C6-C7 62°; C5-C6-C7-O8 4°; O4-C5-C9-O10 -174° | 0.75
4: C1-C2-O4-C5 180°; C2-O4-C5-C6 161°; O4-C5-C6-C7 57°; C5-C6-C7-O8 2°; O4-C5-C9-O10 158°; hydrogen bond N11-H···O8 2.29 Å | 1.80
5: C1-C2-O4-C5 -179°; C2-O4-C5-C6 134°; O4-C5-C6-C7 66°; C5-C6-C7-O8 6°; O4-C5-C9-O10 177° | 4.18

**CC(=O)O[C@@H](CCN)C(=O)NCCO**

1: C1-C2-O4-C5 171°; C2-O4-C5-C6 168°; O4-C5-C6-C7 -133°; C5-C6-C7-N8 -65°; C6-C7-N8-H23 168°; hydrogen bond N11-H···N8 2.08 Å; hydrogen bond O14-H···O10 1.86 Å | 0.00
2: C1-C2-O4-C5 -178°; C2-O4-C5-C6 87°; O4-C5-C6-C7 61°; C5-C6-C7-N8 -179°; C6-C7-N8-H23 -66°; hydrogen bond O14-H···O10 1.86 Å | 0.22
3: C1-C2-O4-C5 -177°; C2-O4-C5-C6 162°; O4-C5-C6-C7 -177°; C5-C6-C7-N8 -78°; C6-C7-N8-H23 83°; hydrogen bond N8-H···O10 2.15 Å; hydrogen bond O14-H···O10 1.88 Å | 0.91
4: C1-C2-O4-C5 179°; C2-O4-C5-C6 76°; O4-C5-C6-C7 -130°; C5-C6-C7-N8 -66°; C6-C7-N8-H23 -81°; hydrogen bond N11-H···N8 2.05 Å; hydrogen bond O14-H···O10 1.85 Å | 1.03
5: C1-C2-O4-C5 -173°; C2-O4-C5-C6 148°; O4-C5-C6-C7 50°; C5-C6-C7-N8 176°; C6-C7-N8-H23 56°; hydrogen bond N11-H···O3 2.00 Å; hydrogen bond O14-H···O10 1.87 Å | 1.59